Isomers, calculated (gas phase, 298.15 K, ±0.2 kcal/mol)

**C8H17FOSSi**

isomer: enthalpy above the lowest of these (kcal/mol)
CC[Si](C)(C)[C@]1(O)CCS[C@@H]1F: 0.0
CC[Si](C)(C)[C@]1(O)CCS[C@H]1F: 1.4

**C10H11NO**

C=C(/C=C/CO)c1ccncc1: 0.0
C=C(/C=C\CO)c1ccncc1: 1.7